Geometry (calculated, isolated molecules, Å, at the energy minimum)

**CCC(=O)CS, C4H8OS**

Rotational constants (GHz): 5.378, 1.551, 1.396

14
C4H8OS
C -1.28 -1.53 -0.62
C 0.01 -0.74 -0.58
C 0.14 0.13 0.65
O -0.64 0.09 1.57
C 1.29 1.11 0.67
S 0.81 2.63 -0.21
H -2.14 -0.87 -0.65
H -1.31 -2.18 -1.49
H -1.38 -2.15 0.28
H 0.88 -1.40 -0.59
H 0.12 -0.10 -1.46
H 1.56 1.35 1.70
H 2.16 0.73 0.14
H -0.21 2.93 0.59

**CCC(=O)Cc1ccccc1, C10H12O**

Rotational constants (GHz): 2.137, 0.634, 0.609

23
C10H12O
C 0.57 1.62 2.89
C -0.40 1.01 1.90
C -0.23 -0.49 1.73
O 0.53 -1.13 2.42
C -1.03 -1.14 0.62
C -0.42 -0.81 -0.72
C 0.86 -1.27 -1.03
C 1.44 -0.96 -2.25
C 0.76 -0.17 -3.17
C -0.51 0.30 -2.87
C -1.10 -0.02 -1.64
H 1.60 1.42 2.60
H 0.43 2.69 2.95
H 0.43 1.19 3.89
H -1.44 1.18 2.20
H -0.30 1.46 0.91
H -2.06 -0.78 0.65
H -1.02 -2.21 0.80
H 1.39 -1.88 -0.31
H 2.44 -1.32 -2.48
H 1.22 0.07 -4.12
H -1.05 0.91 -3.58
H -2.09 0.35 -1.41

**CCCC(=O)CB(O)O, C5H11BO3**

Rotational constants (GHz): 4.286, 0.708, 0.648

20
C5H11BO3
C -0.37 -1.43 -2.54
C -0.13 0.06 -2.31
C 0.66 0.33 -1.05
C -0.09 0.10 0.24
O -1.29 -0.12 0.24
C 0.70 0.15 1.52
B -0.10 0.71 2.77
O 0.63 1.20 3.82
O -1.45 0.68 2.84
H -0.92 -1.60 -3.46
H -0.95 -1.85 -1.72
H 0.57 -1.97 -2.61
H 0.41 0.48 -3.16
H -1.09 0.58 -2.25
H 1.00 1.37 -1.01
H 1.58 -0.27 -1.01
H 1.65 0.66 1.38
H 0.96 -0.89 1.75
H 0.06 1.48 4.54
H -1.81 0.33 2.01

**CCCC(=O)CC(=O)OC, C7H12O3**

Rotational constants (GHz): 2.637, 0.682, 0.609

22
C7H12O3
C 2.60 -0.25 1.28
C 1.65 0.58 2.14
C 0.36 0.90 1.41
C -0.54 -0.29 1.20
O -0.42 -1.33 1.82
C -1.66 -0.14 0.19
C -1.13 -0.26 -1.22
O 0.03 -0.32 -1.52
O -2.14 -0.28 -2.10
C -1.72 -0.40 -3.47
H 2.15 -1.21 1.02
H 2.84 0.27 0.35
H 3.53 -0.45 1.80
H 2.14 1.51 2.42
H 1.42 0.04 3.06
H 0.56 1.35 0.44
H -0.24 1.63 1.97
H -2.14 0.84 0.28
H -2.41 -0.90 0.35
H -1.09 0.44 -3.75
H -2.63 -0.42 -4.05
H -1.16 -1.32 -3.61

**CCCC(=O)CC1CC1, C8H14O**

Rotational constants (GHz): 4.780, 0.681, 0.668

23
C8H14O
C -0.04 2.12 2.71
C 1.07 2.05 1.68
C 1.16 0.69 1.02
C 0.01 0.38 0.09
O -0.74 1.23 -0.32
C -0.16 -1.08 -0.29
C -1.05 -1.29 -1.48
C -0.93 -2.57 -2.26
C -0.44 -1.28 -2.85
H -0.07 3.10 3.19
H -1.01 1.93 2.26
H 0.12 1.38 3.50
H 2.03 2.28 2.14
H 0.90 2.81 0.90
H 2.07 0.60 0.41
H 1.23 -0.11 1.76
H 0.83 -1.52 -0.46
H -0.56 -1.59 0.59
H -2.03 -0.86 -1.40
H -1.83 -3.01 -2.67
H -0.19 -3.29 -1.94
H 0.63 -1.14 -2.92
H -1.01 -0.84 -3.66